Enthalpies of homolysis (computed, isolated molecules, 298.15 K, from a machine-learned potential, ±0.02 eV)

CC(=O)NC(C)CCCc1ccccc1:

bond: radicals formed, enthalpy of homolysis (eV)
C-C: [CH3] + CC(CCCc1ccccc1)N[C]=O, 3.810
C-N: C[C]=O + CC([NH])CCCc1ccccc1, 4.223
C-N: CC([NH])=O + C[CH]CCCc1ccccc1, 4.176
C-C: CC(=O)N[CH]CCCc1ccccc1 + [CH3], 3.668
C-C: C[CH]NC(C)=O + [CH2]CCc1ccccc1, 3.658
C-C: [CH2]C(C)NC(C)=O + [CH2]Cc1ccccc1, 3.951
C-C: [CH2]CC(C)NC(C)=O + [CH2]c1ccccc1, 3.385
C-C: [CH2]CCC(C)NC(C)=O + [c]1ccccc1, 4.504
C-H: [CH2]C(=O)NC(C)CCCc1ccccc1 + [H], 4.267
N-H: CC(=O)[N]C(C)CCCc1ccccc1 + [H], 4.644
C-H: C[C](CCCc1ccccc1)NC(C)=O + [H], 4.076
C-H: [CH2]C(CCCc1ccccc1)NC(C)=O + [H], 4.429
C-H: CC(=O)NC(C)[CH]CCc1ccccc1 + [H], 4.280
C-H: CC(=O)NC(C)C[CH]Cc1ccccc1 + [H], 4.218
C-H: CC(=O)NC(C)CC[CH]c1ccccc1 + [H], 3.813
C-H: CC(=O)NC(C)CCCc1[c]cccc1 + [H], 4.858
C-H: CC(=O)NC(C)CCCc1c[c]ccc1 + [H], 4.841
C-H: CC(=O)NC(C)CCCc1cc[c]cc1 + [H], 4.888

CC(=O)NC(C)CCCl:

C-C: [CH3] + CC(CCCl)N[C]=O, 3.836
C-N: C[C]=O + CC([NH])CCCl, 4.154
C-N: CC([NH])=O + C[CH]CCCl, 4.166
C-C: CC(=O)N[CH]CCCl + [CH3], 3.616
C-C: C[CH]NC(C)=O + [CH2]CCl, 3.614
C-C: [CH2]C(C)NC(C)=O + [CH2]Cl, 3.868
C-Cl: [CH2]CC(C)NC(C)=O + [Cl], 3.681
C-H: [CH2]C(=O)NC(C)CCCl + [H], 4.267
N-H: CC(=O)[N]C(C)CCCl + [H], 4.653
C-H: C[C](CCCl)NC(C)=O + [H], 4.117
C-H: [CH2]C(CCCl)NC(C)=O + [H], 4.425
C-H: CC(=O)NC(C)[CH]CCl + [H], 4.256
C-H: CC(=O)NC(C)C[CH]Cl + [H], 4.229

CC(=O)NC(C)CCF:

C-C: [CH3] + CC(CCF)N[C]=O, 3.831
C-N: C[C]=O + CC([NH])CCF, 4.172
C-N: CC([NH])=O + C[CH]CCF, 4.166
C-C: CC(=O)N[CH]CCF + [CH3], 3.588
C-C: C[CH]NC(C)=O + [CH2]CF, 3.668
C-C: [CH2]C(C)NC(C)=O + [CH2]F, 4.018
C-F: [CH2]CC(C)NC(C)=O + [F], 4.907
C-H: [CH2]C(=O)NC(C)CCF + [H], 4.268
N-H: CC(=O)[N]C(C)CCF + [H], 4.663
C-H: C[C](CCF)NC(C)=O + [H], 4.077
C-H: [CH2]C(CCF)NC(C)=O + [H], 4.444
C-H: CC(=O)NC(C)[CH]CF + [H], 4.330
C-H: CC(=O)NC(C)C[CH]F + [H], 4.325

CC(=O)NC(C)CCS:

C-C: [CH3] + CC(CCS)N[C]=O, 3.746
C-N: C[C]=O + CC([NH])CCS, 4.152
C-N: CC([NH])=O + C[CH]CCS, 4.145
C-C: CC(=O)N[CH]CCS + [CH3], 3.582
C-C: C[CH]NC(C)=O + [CH2]CS, 3.571
C-C: [CH2]C(C)NC(C)=O + [CH2]S, 3.624
C-S: [CH2]CC(C)NC(C)=O + [SH], 3.224
C-H: [CH2]C(=O)NC(C)CCS + [H], 4.174
N-H: CC(=O)[N]C(C)CCS + [H], 4.568
C-H: C[C](CCS)NC(C)=O + [H], 4.056
C-H: [CH2]C(CCS)NC(C)=O + [H], 4.325
C-H: CC(=O)NC(C)[CH]CS + [H], 4.209
C-H: CC(=O)NC(C)C[CH]S + [H], 3.982
S-H: CC(=O)NC(C)CC[S] + [H], 3.736